Reaction enthalpies from bond strengths (computed, isolated molecules, 298.15 K, bond dissociation enthalpies in kJ/mol, machine-learned potential, ±2 kJ/mol)

O=C(OCC(F)(F)F)c1cccc(C(F)(F)F)c1 + chlorine, ClCl → hydrogen chloride, Cl + O=C(OCC(F)(F)F)c1cc(C(F)(F)F)ccc1Cl; broken H-C in O=C(OCC(F)(F)F)c1cccc(C(F)(F)F)c1 479.0, Cl-Cl in chlorine, ClCl 242.0; formed H-Cl in hydrogen chloride, Cl 431.1, C-Cl in O=C(OCC(F)(F)F)c1cc(C(F)(F)F)ccc1Cl 387.2; ΔH 721.0 - 818.3 = -97.3 kJ/mol

C#CC(C)CCC(N)=O + methane, C → C#CC(C)CCC + formamide, NC=O; broken C-C in C#CC(C)CCC(N)=O 370.3, C-H in methane, C 438.0; formed C-C in C#CC(C)CCC 374.6, C-H in formamide, NC=O 392.6; ΔH 808.3 - 767.2 = 41.1 kJ/mol

OC(Cc1ccncc1)c1ccco1 + hydrogen fluoride, F → Fc1ccncc1 + CC(O)c1ccco1; broken C-C in OC(Cc1ccncc1)c1ccco1 440.8, F-H in hydrogen fluoride, F 570.3; formed C-F in Fc1ccncc1 528.0, C-H in CC(O)c1ccco1 432.6; ΔH 1011.1 - 960.6 = 50.5 kJ/mol

CN1CC([N+](=O)[O-])CC1=O + ammonia, N → N[N+](=O)[O-] + CN1CCCC1=O; broken N-C in CN1CC([N+](=O)[O-])CC1=O 242.6, N-H in ammonia, N 448.6; formed N-N in N[N+](=O)[O-] 215.4, C-H in CN1CCCC1=O 409.9; ΔH 691.2 - 625.3 = 65.9 kJ/mol

N#Cc1coc(C#N)n1 + chloromethane, CCl → acetonitrile, CC#N + N#Cc1coc(Cl)n1; broken C-C in N#Cc1coc(C#N)n1 552.4, C-Cl in chloromethane, CCl 349.7; formed C-C in acetonitrile, CC#N 511.7, C-Cl in N#Cc1coc(Cl)n1 417.3; ΔH 902.1 - 929.0 = -26.9 kJ/mol